# Conformers, calculated (isolated molecules, atoms numbered as in the SMILES, hydrogens last, machine-learned potential, ±0.4 kJ/mol)

## C[C@H]1CCCN[C@H]2OCNC[C@@H]12

conformer: shape, relative energy (kJ/mol)
1: N6 on C7 axial; C2 on C12 equatorial, 0.0
2: differs in other angles, 5.2
3: differs in other angles, 13.5
4: differs in other angles, 15.4
5: differs in other angles, 24.1

## C[C@H]1CCCN[C@@H]2OCNC[C@@H]12

1: N6 on C7 equatorial; C2 on C12 equatorial, 0.0
2: N6 on C7 equatorial; C2 on C12 equatorial, 17.6
3: N6 on C7 equatorial; C2 on C12 equatorial, 28.1

## C[C@H]1N[C@H]1CN

1: N3-C4-C5-N6 -77°; C4-C5-N6-H15 63°, 0.0
2: N3-C4-C5-N6 157°; C4-C5-N6-H15 -68°, 2.0
3: N3-C4-C5-N6 155°; C4-C5-N6-H15 62°, 5.9
4: N3-C4-C5-N6 159°; C4-C5-N6-H15 174°, 8.9
5: N3-C4-C5-N6 -92°; C4-C5-N6-H15 -71°, 9.7

## C[C@H]1N[C@@H]1CN

1: N3-C4-C5-N6 76°; C4-C5-N6-H15 -62°, 0.0
2: N3-C4-C5-N6 -40°; C4-C5-N6-H15 174°, 0.8
3: N3-C4-C5-N6 -159°; C4-C5-N6-H15 -175°, 4.0
4: N3-C4-C5-N6 76°; C4-C5-N6-H15 63°, 4.4
5: N3-C4-C5-N6 81°; C4-C5-N6-H15 -178°, 5.3

## CC(=O)OC/C=C/c1ccco1

1: C1-C2-O4-C5 176°; C2-O4-C5-C6 -84°; O4-C5-C6-C7 112°; C6-C7-C8-C9 -180°, 0.0
2: C1-C2-O4-C5 178°; C2-O4-C5-C6 -80°; O4-C5-C6-C7 -115°; C6-C7-C8-C9 179°, 0.8
3: C1-C2-O4-C5 180°; C2-O4-C5-C6 -180°; O4-C5-C6-C7 0°; C6-C7-C8-C9 -180°, 1.3
4: C1-C2-O4-C5 -180°; C2-O4-C5-C6 179°; O4-C5-C6-C7 122°; C6-C7-C8-C9 179°, 1.3
5: C1-C2-O4-C5 179°; C2-O4-C5-C6 179°; O4-C5-C6-C7 -122°; C6-C7-C8-C9 -180°, 2.3

## CC(=O)OC/C=C\c1ccco1

1: C1-C2-O4-C5 -179°; C2-O4-C5-C6 -179°; O4-C5-C6-C7 180°; C6-C7-C8-C9 -180°, 0.0
2: C1-C2-O4-C5 -178°; C2-O4-C5-C6 81°; O4-C5-C6-C7 136°; C6-C7-C8-C9 -175°, 1.4
3: C1-C2-O4-C5 -179°; C2-O4-C5-C6 77°; O4-C5-C6-C7 107°; C6-C7-C8-C9 -178°, 1.9
4: C1-C2-O4-C5 -177°; C2-O4-C5-C6 -78°; O4-C5-C6-C7 -111°; C6-C7-C8-C9 -179°, 2.0
5: C1-C2-O4-C5 -179°; C2-O4-C5-C6 -74°; O4-C5-C6-C7 -92°; C6-C7-C8-C9 -177°, 2.3